Calculated positions (Å), relaxed molecules. Atoms in the order of the SMILES, hydrogens last

atom x y z
C1 0.957 -2.479 -1.462
S2 0.639 -1.005 -2.452
O3 0.983 -1.364 -3.850
C4 -1.140 -1.115 -2.393
C5 -1.949 -0.488 -1.530
C6 -1.477 0.293 -0.386
N7 -0.314 0.091 0.092
C8 0.207 0.913 1.191
C9 0.572 -0.060 2.310
C10 1.473 1.574 0.650
C11 -0.747 1.977 1.721
H12 2.035 -2.624 -1.474
H13 0.594 -2.308 -0.452
H14 0.461 -3.321 -1.939
H15 -1.517 -1.663 -3.249
H16 -3.019 -0.533 -1.692
H17 -2.164 1.041 0.010
H18 1.258 -0.820 1.938
H19 -0.320 -0.556 2.691
H20 1.050 0.473 3.131
H21 2.155 0.820 0.263
H22 1.973 2.131 1.443
H23 1.230 2.262 -0.160
H24 -0.259 2.524 2.526
H25 -1.018 2.697 0.947
H26 -1.660 1.538 2.125

Bonds of each atom but hydrogen, with their lengths:
C1: S2 1.804, H12 1.088, H13 1.087, H14 1.087
S2: C1 1.804, O3 1.484, C4 1.783
O3: S2 1.484
C4: S2 1.783, C5 1.339, H15 1.084
C5: C4 1.339, C6 1.463, H16 1.083
C6: C5 1.463, N7 1.274, H17 1.090
N7: C6 1.274, C8 1.468
C8: N7 1.468, C9 1.527, C10 1.527, C11 1.524
C9: C8 1.527, H18 1.089, H19 1.089, H20 1.089
C10: C8 1.527, H21 1.088, H22 1.090, H23 1.090
C11: C8 1.524, H24 1.089, H25 1.091, H26 1.091

Double bonds: S2=O3, C4=C5, C6=N7

SMILES: C[S@@](=O)/C=C\C=N\C(C)(C)C


atom x y z
C1 -0.608 -3.078 0.240
C2 -0.172 -2.166 -0.899
C3 1.192 -2.581 -1.452
C4 -0.150 -0.743 -0.454
C5 -0.337 -0.129 0.740
C6 -0.160 1.254 0.454
C7 -0.265 2.417 1.389
C8 0.160 3.737 0.761
O9 -0.674 4.123 -0.311
N10 0.107 1.441 -0.813
O11 0.118 0.177 -1.399
H12 -1.589 -2.800 0.621
H13 -0.655 -4.109 -0.106
H14 0.107 -3.032 1.061
H15 -0.903 -2.235 -1.708
H16 1.147 -3.602 -1.828
H17 1.506 -1.927 -2.262
H18 1.946 -2.540 -0.665
H19 -0.568 -0.583 1.687
H20 0.353 2.218 2.267
H21 -1.298 2.498 1.733
H22 0.085 4.526 1.507
H23 1.203 3.672 0.441
H24 -0.547 3.466 -1.003

Bonds of each atom but hydrogen, with their lengths:
C1: C2 1.523, H12 1.088, H13 1.089, H14 1.090
C2: C1 1.523, C3 1.529, C4 1.491, H15 1.093
C3: C2 1.529, H16 1.089, H17 1.087, H18 1.091
C4: C2 1.491, C5 1.356, O11 1.346
C5: C4 1.356, C6 1.423, H19 1.075
C6: C5 1.423, C7 1.496, N10 1.308
C7: C6 1.496, C8 1.522, H20 1.092, H21 1.092
C8: C7 1.522, O9 1.412, H22 1.088, H23 1.093
O9: C8 1.412, H24 0.963
N10: C6 1.308, O11 1.393
O11: C4 1.346, N10 1.393

Aromatic bonds: C4:C5, C4:O11, C5:C6, C6:N10, N10:O11

SMILES: CC(C)c1cc(CCO)no1


atom x y z
C1 2.444 -0.432 -1.766
C2 1.293 -0.984 -2.156
C3 1.153 -2.463 -2.363
C4 0.030 -0.183 -2.413
C5 0.180 1.337 -2.419
C6 0.046 1.762 -0.950
C7 -1.032 0.831 -0.383
C8 -0.946 0.556 1.090
C9 -1.963 0.947 1.955
C10 -1.870 0.707 3.320
C11 -0.745 0.062 3.830
C12 -0.637 -0.184 5.240
N13 -0.549 -0.379 6.377
C14 0.280 -0.346 2.971
C15 0.173 -0.098 1.612
C16 -0.927 -0.439 -1.241
O17 -1.517 -1.464 -1.021
H18 3.315 -1.051 -1.595
H19 2.564 0.633 -1.626
H20 2.072 -2.983 -2.106
H21 0.914 -2.673 -3.407
H22 0.334 -2.861 -1.765
H23 -0.436 -0.570 -3.321
H24 1.111 1.667 -2.874
H25 -0.640 1.770 -2.995
H26 -0.219 2.812 -0.839
H27 0.981 1.599 -0.415
H28 -2.021 1.243 -0.611
H29 -2.838 1.446 1.561
H30 -2.660 1.014 3.988
H31 1.145 -0.853 3.372
H32 0.966 -0.421 0.949

Bonds of each atom but hydrogen, with their lengths:
C1: C2 1.335, H18 1.082, H19 1.081
C2: C1 1.335, C3 1.500, C4 1.518
C3: C2 1.500, H20 1.087, H21 1.091, H22 1.089
C4: C2 1.518, C5 1.527, C16 1.535, H23 1.092
C5: C4 1.527, C6 1.535, H24 1.088, H25 1.092
C6: C5 1.535, C7 1.533, H26 1.089, H27 1.090
C7: C6 1.533, C8 1.501, C16 1.536, H28 1.095
C8: C7 1.501, C9 1.391, C15 1.397
C9: C8 1.391, C10 1.389, H29 1.082
C10: C9 1.389, C11 1.393, H30 1.079
C11: C10 1.393, C12 1.435, C14 1.398
C12: C11 1.435, N13 1.157
N13: C12 1.157
C14: C11 1.398, C15 1.386, H31 1.080
C15: C8 1.397, C14 1.386, H32 1.083
C16: C4 1.535, C7 1.536, O17 1.203
O17: C16 1.203

Double bonds: C1=C2, C16=O17
Triple bond: C12#N13
Aromatic bonds: C8:C9, C8:C15, C9:C10, C10:C11, C11:C14, C14:C15

SMILES: C=C(C)[C@@H]1CC[C@H](c2ccc(C#N)cc2)C1=O


atom x y z
F1 0.996 1.631 2.076
N2 -0.150 0.797 2.209
C3 -0.193 -0.173 1.205
S4 -0.964 -1.577 1.477
N5 0.323 0.292 0.026
O6 0.556 -0.686 -0.934
C7 -0.226 -0.443 -2.038
F8 0.025 -1.421 -2.876
F9 0.088 0.715 -2.607
F10 -1.512 -0.418 -1.748
H11 -0.053 0.359 3.119
H12 1.109 0.924 0.089

Bonds of each atom but hydrogen, with their lengths:
F1: N2 1.424
N2: F1 1.424, C3 1.397, H11 1.015
C3: N2 1.397, S4 1.625, N5 1.368
S4: C3 1.625
N5: C3 1.368, O6 1.390, H12 1.011
O6: N5 1.390, C7 1.375
C7: O6 1.375, F8 1.312, F9 1.328, F10 1.319
F8: C7 1.312
F9: C7 1.328
F10: C7 1.319

Double bond: C3=S4

SMILES: FNC(=S)NOC(F)(F)F